Conformers (computed, isolated molecules, atoms numbered as in the SMILES, hydrogens last, machine-learned potential, ±0.1 kcal/mol)

C[C@@](CNC(=O)CCCO)(OB(O)c1nnon1)C(=O)O

| conformer | shape | relative energy (kcal/mol) |
| --- | --- | --- |
| 1 | C1-C2-C3-N4 179°; C2-C3-N4-C5 -119°; C3-N4-C5-O6 9°; N4-C5-C7-C8 85°; C5-C7-C8-C9 -58°; hydrogen bond N4-H···O10 2.20 Å; hydrogen bond O13-H···O6 1.71 Å | 0.00 |
| 2 | C1-C2-C3-N4 -23°; C2-C3-N4-C5 87°; C3-N4-C5-O6 -2°; N4-C5-C7-C8 125°; C5-C7-C8-C9 180°; hydrogen bond O13-H···O6 1.78 Å | 1.04 |
| 3 | C1-C2-C3-N4 66°; C2-C3-N4-C5 100°; C3-N4-C5-O6 3°; N4-C5-C7-C8 104°; C5-C7-C8-C9 180°; hydrogen bond O13-H···O6 1.75 Å | 1.10 |
| 4 | C1-C2-C3-N4 -179°; C2-C3-N4-C5 -103°; C3-N4-C5-O6 -4°; N4-C5-C7-C8 -115°; C5-C7-C8-C9 -179° | 2.22 |
| 5 | C1-C2-C3-N4 -66°; C2-C3-N4-C5 98°; C3-N4-C5-O6 5°; N4-C5-C7-C8 94°; C5-C7-C8-C9 68°; hydrogen bond O10-H···O6 1.96 Å; hydrogen bond O21-H···O11 2.15 Å | 5.78 |

C[C@@](CNC(=O)N[C@@H]1CCCNC1)(c1cnsc1)[N+](=O)[O-]

| conformer | shape | relative energy (kcal/mol) |
| --- | --- | --- |
| 1 | C1-C2-C3-N4 -58°; C2-C3-N4-C5 111°; C3-N4-C5-O6 -9°; N4-C5-N7-C8 169°; C5-N7-C8-C9 -76°; N7 on C8 equatorial | 0.00 |
| 2 | C1-C2-C3-N4 -56°; C2-C3-N4-C5 92°; C3-N4-C5-O6 7°; N4-C5-N7-C8 -172°; C5-N7-C8-C9 60°; N7 on C8 equatorial | 1.32 |
| 3 | C1-C2-C3-N4 68°; C2-C3-N4-C5 -93°; C3-N4-C5-O6 -9°; N4-C5-N7-C8 168°; C5-N7-C8-C9 -80°; N7 on C8 equatorial | 1.53 |
| 4 | C1-C2-C3-N4 62°; C2-C3-N4-C5 122°; C3-N4-C5-O6 -3°; N4-C5-N7-C8 28°; C5-N7-C8-C9 -175°; N7 on C8 equatorial | 2.42 |

C[C@@H]1NCCC[C@@H]1[C@@H](C)CNC(=O)Nc1ncnc2ccccc12

| conformer | shape | relative energy (kcal/mol) |
| --- | --- | --- |
| 1 | C6-C7-C8-C9 62°; C7-C8-C10-N11 -53°; C8-C10-N11-C12 -104°; C10-N11-C12-O13 -11°; N11-C12-N14-C15 -13°; C1 on C2 axial; C8 on C7 equatorial; hydrogen bond N11-H···N16 1.85 Å | 0.00 |
| 2 | C6-C7-C8-C9 -35°; C7-C8-C10-N11 178°; C8-C10-N11-C12 103°; C10-N11-C12-O13 2°; N11-C12-N14-C15 1°; C1 on C2 axial; C8 on C7 equatorial; hydrogen bond N11-H···N16 1.91 Å | 2.37 |
| 3 | C6-C7-C8-C9 154°; C7-C8-C10-N11 -74°; C8-C10-N11-C12 -101°; C10-N11-C12-O13 1°; N11-C12-N14-C15 5°; C1 on C2 equatorial; C8 on C7 axial; hydrogen bond N11-H···N3 2.27 Å; hydrogen bond N11-H···N16 2.01 Å | 2.53 |
| 4 | C6-C7-C8-C9 -60°; C7-C8-C10-N11 170°; C8-C10-N11-C12 -83°; C10-N11-C12-O13 -3°; N11-C12-N14-C15 -4°; hydrogen bond N11-H···N16 1.92 Å | 5.85 |
| 5 | C6-C7-C8-C9 27°; C7-C8-C10-N11 -66°; C8-C10-N11-C12 105°; C10-N11-C12-O13 0°; N11-C12-N14-C15 -174°; C1 on C2 equatorial; C8 on C7 axial | 7.90 |

C[C@@H](CNC(=O)c1ccncc1)c1nccc2ccc(NN)cc12

| conformer | shape | relative energy (kcal/mol) |
| --- | --- | --- |
| 1 | C1-C2-C3-N4 171°; C2-C3-N4-C5 72°; C3-N4-C5-O6 11°; N4-C5-C7-C8 33°; C1-C2-C13-N14 -44° | 0.00 |
| 2 | C1-C2-C3-N4 -66°; C2-C3-N4-C5 -79°; C3-N4-C5-O6 -4°; N4-C5-C7-C8 25°; C1-C2-C13-N14 -23° | 2.01 |
| 3 | C1-C2-C3-N4 179°; C2-C3-N4-C5 75°; C3-N4-C5-O6 8°; N4-C5-C7-C8 159°; C1-C2-C13-N14 -100° | 3.03 |
| 4 | C1-C2-C3-N4 180°; C2-C3-N4-C5 76°; C3-N4-C5-O6 7°; N4-C5-C7-C8 -22°; C1-C2-C13-N14 -100° | 4.70 |
| 5 | C1-C2-C3-N4 75°; C2-C3-N4-C5 101°; C3-N4-C5-O6 17°; N4-C5-C7-C8 157°; C1-C2-C13-N14 -29° | 8.02 |

C[C@@H](CNC(=O)c1cnccn1)c1cccnc1

| conformer | shape | relative energy (kcal/mol) |
| --- | --- | --- |
| 1 | C1-C2-C3-N4 -178°; C2-C3-N4-C5 78°; C3-N4-C5-O6 5°; N4-C5-C7-C8 -177°; C1-C2-C13-C14 123° | 0.00 |
| 2 | C1-C2-C3-N4 65°; C2-C3-N4-C5 -102°; C3-N4-C5-O6 -4°; N4-C5-C7-C8 179°; C1-C2-C13-C14 145° | 0.54 |
| 3 | C1-C2-C3-N4 -61°; C2-C3-N4-C5 -78°; C3-N4-C5-O6 -1°; N4-C5-C7-C8 179°; C1-C2-C13-C14 131° | 0.74 |
| 4 | C1-C2-C3-N4 -61°; C2-C3-N4-C5 -77°; C3-N4-C5-O6 -1°; N4-C5-C7-C8 -180°; C1-C2-C13-C14 -41° | 0.87 |

C[C@@H](CNC(C)(C)C)Oc1c(Cl)ncc2ccccc12

| conformer | shape | relative energy (kcal/mol) |
| --- | --- | --- |
| 1 | C1-C2-C3-N4 180°; C2-C3-N4-C5 175°; C3-N4-C5-C6 -68°; C1-C2-O9-C10 77°; C2-O9-C10-C11 -108° | 0.00 |
| 2 | C1-C2-C3-N4 -171°; C2-C3-N4-C5 -166°; C3-N4-C5-C6 64°; C1-C2-O9-C10 71°; C2-O9-C10-C11 76° | 0.85 |
| 3 | C1-C2-C3-N4 -172°; C2-C3-N4-C5 -180°; C3-N4-C5-C6 -58°; C1-C2-O9-C10 170°; C2-O9-C10-C11 -69° | 1.23 |
| 4 | C1-C2-C3-N4 51°; C2-C3-N4-C5 177°; C3-N4-C5-C6 59°; C1-C2-O9-C10 145°; C2-O9-C10-C11 -72° | 1.49 |
| 5 | C1-C2-C3-N4 -173°; C2-C3-N4-C5 122°; C3-N4-C5-C6 178°; C1-C2-O9-C10 79°; C2-O9-C10-C11 -108° | 1.78 |